## Vibrations, computed (gas phase, harmonic)

### O=[N+]([O-])/C=C/C=C\C=C/OC(F)(F)F, C7H6F3NO3

Harmonic vibrations (cm^-1): 17, 26, 46, 51, 101, 105, 155, 182, 187, 240, 349, 370, 434, 436, 474, 529, 569, 626, 627, 668, 713, 742, 763, 777, 817, 867, 906, 927, 979, 992, 1017, 1023, 1116, 1182, 1220, 1241, 1256, 1271, 1287, 1321, 1324, 1385, 1403, 1480, 1579, 1623, 1684, 1705, 3174, 3197, 3204, 3216, 3234, 3251
Zero-point energy: 83.0 kcal/mol
Entropy at 298.15 K (vibrations below 60 cm^-1 counted as 60): 492.1 J/(mol K)
Rotational constants (GHz): 2.712, 0.167, 0.162

### O=[N+]([O-])/C=C/C=C\C=C\OC(F)(F)F, C7H6F3NO3

Harmonic vibrations (cm^-1): 16, 40, 43, 62, 110, 122, 144, 184, 186, 263, 290, 353, 402, 436, 471, 484, 530, 625, 631, 670, 711, 711, 758, 794, 844, 866, 907, 931, 980, 992, 1012, 1061, 1174, 1183, 1217, 1238, 1249, 1275, 1295, 1323, 1332, 1369, 1385, 1460, 1579, 1629, 1684, 1711, 3162, 3184, 3198, 3209, 3211, 3251
Zero-point energy: 82.8 kcal/mol
Entropy at 298.15 K (vibrations below 60 cm^-1 counted as 60): 493.7 J/(mol K)
Rotational constants (GHz): 1.995, 0.172, 0.163

### O=[N+]([O-])/C=C/C=C/C=C/[N+](=O)[O-], C6H6N2O4

Harmonic vibrations (cm^-1): 37, 52, 55, 83, 142, 168, 180, 235, 266, 287, 379, 426, 463, 547, 628, 697, 722, 743, 764, 841, 863, 900, 956, 984, 991, 992, 1031, 1158, 1181, 1218, 1246, 1304, 1309, 1332, 1347, 1385, 1387, 1581, 1587, 1638, 1683, 1690, 3162, 3168, 3194, 3194, 3250, 3250
Zero-point energy: 78.2 kcal/mol
Entropy at 298.15 K (vibrations below 60 cm^-1 counted as 60): 448.6 J/(mol K)
Rotational constants (GHz): 5.422, 0.215, 0.207